Conformers, calculated (gas phase, atoms numbered as in the SMILES, hydrogens last, machine-learned potential, ±0.004 eV):

**CC(=O)Nc1nc(C=O)cs1**

conformer: shape | relative energy (eV)
1: C1-C2-N4-C5 -178°; C2-N4-C5-N6 180°; N6-C7-C8-O9 180° | 0.000
2: C1-C2-N4-C5 178°; C2-N4-C5-N6 -180°; N6-C7-C8-O9 0° | 0.073
3: C1-C2-N4-C5 0°; C2-N4-C5-N6 1°; N6-C7-C8-O9 180° | 0.216
4: C1-C2-N4-C5 0°; C2-N4-C5-N6 179°; N6-C7-C8-O9 180° | 0.236
5: C1-C2-N4-C5 -1°; C2-N4-C5-N6 0°; N6-C7-C8-O9 0° | 0.278

**C=C(C)[SiH2]OC[N+](=O)[O-]**

1: C1-C2-Si4-O5 -119°; C2-Si4-O5-C6 -128°; Si4-O5-C6-N7 74°; O5-C6-N7-O8 -15° | 0.000
2: C1-C2-Si4-O5 108°; C2-Si4-O5-C6 -27°; Si4-O5-C6-N7 -66°; O5-C6-N7-O8 -165° | 0.011
3: C1-C2-Si4-O5 109°; C2-Si4-O5-C6 -67°; Si4-O5-C6-N7 94°; O5-C6-N7-O8 177° | 0.024
4: C1-C2-Si4-O5 123°; C2-Si4-O5-C6 -134°; Si4-O5-C6-N7 -64°; O5-C6-N7-O8 20° | 0.025

**CS[C@@H]1CC[C@@H]1c1ccccc1**

1: C1-S2-C3-C4 179°; C5-C6-C7-C8 151° | 0.000
2: C1-S2-C3-C4 41°; C5-C6-C7-C8 179° | 0.050
3: C1-S2-C3-C4 -73°; C5-C6-C7-C8 20° | 0.059
4: C1-S2-C3-C4 179°; C5-C6-C7-C8 146° | 0.065
5: C1-S2-C3-C4 -75°; C5-C6-C7-C8 -22° | 0.090

**CS[C@@H]1CC[C@H]1c1ccccc1**

1: C1-S2-C3-C4 -179°; C5-C6-C7-C8 51° | 0.000
2: C1-S2-C3-C4 -73°; C5-C6-C7-C8 -33° | 0.029
3: C1-S2-C3-C4 61°; C5-C6-C7-C8 -33° | 0.032
4: C1-S2-C3-C4 58°; C5-C6-C7-C8 147° | 0.032
5: C1-S2-C3-C4 -76°; C5-C6-C7-C8 -137° | 0.042

**N#CCC[C@@H](N)F**

1: C2-C3-C4-C5 -63°; C3-C4-C5-N6 -178°; C4-C5-N6-H13 -179° | 0.000
2: C2-C3-C4-C5 62°; C3-C4-C5-N6 64°; C4-C5-N6-H13 -175° | 0.007
3: C2-C3-C4-C5 180°; C3-C4-C5-N6 -179°; C4-C5-N6-H13 -179° | 0.018
4: C2-C3-C4-C5 179°; C3-C4-C5-N6 65°; C4-C5-N6-H13 -177° | 0.026
5: C2-C3-C4-C5 68°; C3-C4-C5-N6 -74°; C4-C5-N6-H13 -178° | 0.042

**NS(=O)(=O)c1nnc(/N=C\c2nn[nH]n2)s1**

1: H17-N1-S2-O3 -179°; N1-S2-C5-N6 27°; N7-C8-N9-C10 78°; N9-C10-C11-N12 -173° | 0.000
2: H17-N1-S2-O3 175°; N1-S2-C5-N6 -29°; N7-C8-N9-C10 70°; N9-C10-C11-N12 17° | 0.019
3: H17-N1-S2-O3 177°; N1-S2-C5-N6 -9°; N7-C8-N9-C10 72°; N9-C10-C11-N12 14° | 0.020
4: H17-N1-S2-O3 177°; N1-S2-C5-N6 -12°; N7-C8-N9-C10 -74°; N9-C10-C11-N12 -13° | 0.024